# Conformers, calculated (isolated molecules, atoms numbered as in the SMILES, hydrogens last, ±0.004 eV)

## CC(=O)CS(N)(=O)=O

conformer: shape, ΔE (eV)
1: C1-C2-C4-S5 -103°; C2-C4-S5-N6 -65°; C4-S5-N6-H14 55°, 0.000
2: C1-C2-C4-S5 -90°; C2-C4-S5-N6 -68°; C4-S5-N6-H14 108°, 0.061
3: C1-C2-C4-S5 46°; C2-C4-S5-N6 170°; C4-S5-N6-H14 122°, 0.091
4: C1-C2-C4-S5 48°; C2-C4-S5-N6 -77°; C4-S5-N6-H14 123°, 0.131

## CCCS(N)(=O)=O

1: C1-C2-C3-S4 178°; C2-C3-S4-N5 63°; C3-S4-N5-H15 117°, 0.000
2: C1-C2-C3-S4 -180°; C2-C3-S4-N5 -180°; C3-S4-N5-H15 118°, 0.006
3: C1-C2-C3-S4 70°; C2-C3-S4-N5 173°; C3-S4-N5-H15 121°, 0.036
4: C1-C2-C3-S4 79°; C2-C3-S4-N5 63°; C3-S4-N5-H15 -123°, 0.040
5: C1-C2-C3-S4 68°; C2-C3-S4-N5 -78°; C3-S4-N5-H15 -117°, 0.061

## CN(C)CS(N)(=O)=O

1: C1-N2-C4-S5 68°; N2-C4-S5-N6 -180°; C4-S5-N6-H17 117°, 0.000
2: C1-N2-C4-S5 149°; N2-C4-S5-N6 -55°; C4-S5-N6-H17 56°, 0.002
3: C1-N2-C4-S5 143°; N2-C4-S5-N6 -62°; C4-S5-N6-H17 98°, 0.011
4: C1-N2-C4-S5 73°; N2-C4-S5-N6 78°; C4-S5-N6-H17 -118°, 0.013
5: C1-N2-C4-S5 143°; N2-C4-S5-N6 176°; C4-S5-N6-H17 -116°, 0.080

## COCS(N)(=O)=O

1: C1-O2-C3-S4 88°; O2-C3-S4-N5 62°; C3-S4-N5-H13 -110°, 0.000
2: C1-O2-C3-S4 -83°; O2-C3-S4-N5 -178°; C3-S4-N5-H13 114°, 0.061
3: C1-O2-C3-S4 103°; O2-C3-S4-N5 -58°; C3-S4-N5-H13 -118°, 0.082
4: C1-O2-C3-S4 165°; O2-C3-S4-N5 50°; C3-S4-N5-H13 -62°, 0.084
5: C1-O2-C3-S4 177°; O2-C3-S4-N5 61°; C3-S4-N5-H13 -106°, 0.096